## Heats of reaction (calculated, isolated molecules, 298.15 K, from a machine-learned potential, ±3 kJ/mol)

reaction	type	heat of reaction (kJ/mol)	Gibbs energy of reaction (kJ/mol)
CC(C)c1ccncc1Cl + methane, C = propane, CCC + Cc1ccncc1Cl	exchange of groups with methane	11.0	2.8
CC(C)c1ccncc1Cl + nitric acid, O[N+](=O)[O-] = CC(C)c1ccnc([N+](=O)[O-])c1Cl + water, O	nitration of the aromatic ring with nitric acid	-102.0	-96.3
CC(C)c1ccncc1Cl + chlorine, ClCl = CC(C)c1c(Cl)cncc1Cl + hydrogen chloride, Cl	chlorination of the aromatic ring	-108.1	-105.9
CC(C)c1ccncc1Cl + chlorine, ClCl = CC(C)c1cc(Cl)ncc1Cl + hydrogen chloride, Cl	chlorination of the aromatic ring	-127.0	-124.9
OB(O)CP + chlorine, ClCl = OB(O)C(P)Cl + hydrogen chloride, Cl	chlorination of a saturated carbon	-115.5	-112.9
CC(=O)Oc1cocn1 + chlorine, ClCl = CC(=O)Oc1ncoc1Cl + hydrogen chloride, Cl	chlorination of the aromatic ring	-94.9	-93.6
CC(=O)Oc1cocn1 + chlorine, ClCl = CC(=O)Oc1coc(Cl)n1 + hydrogen chloride, Cl	chlorination of the aromatic ring	-106.8	-104.3
CC(=O)Oc1cocn1 + nitric acid, O[N+](=O)[O-] = CC(=O)Oc1coc([N+](=O)[O-])n1 + water, O	nitration of the aromatic ring with nitric acid	-78.8	-73.2
CC(=O)Oc1cocn1 + nitric acid, O[N+](=O)[O-] = CC(=O)Oc1ncoc1[N+](=O)[O-] + water, O	nitration of the aromatic ring with nitric acid	-85.0	-78.6
C(=Nc1ccncc1)c1ccccc1 + nitric acid, O[N+](=O)[O-] = O=[N+]([O-])c1cc(N=Cc2ccccc2)ccn1 + water, O	nitration of the aromatic ring with nitric acid	-121.8	-115.1
C(=Nc1ccncc1)c1ccccc1 + chlorine, ClCl = Clc1cccc(C=Nc2ccncc2)c1 + hydrogen chloride, Cl	chlorination of the aromatic ring	-117.3	-116.3
C(=Nc1ccncc1)c1ccccc1 + nitric acid, O[N+](=O)[O-] = O=[N+]([O-])c1cnccc1N=Cc1ccccc1 + water, O	nitration of the aromatic ring with nitric acid	-105.1	-98.5
CC(=C=O)c1ccc(N)cc1 + methane, C = ethane, CC + Nc1ccc(C=C=O)cc1	exchange of groups with methane	13.0	8.9
CC(=C=O)c1ccc(N)cc1 + chlorine, ClCl = CC(=C=O)c1ccc(N)c(Cl)c1 + hydrogen chloride, Cl	chlorination of the aromatic ring	-128.4	-125.2
CC(=C=O)c1ccc(N)cc1 + nitric acid, O[N+](=O)[O-] = CC(=C=O)c1ccc(N)cc1[N+](=O)[O-] + water, O	nitration of the aromatic ring with nitric acid	-107.1	-102.0
CC(=C=O)c1ccc(N)cc1 + nitric acid, O[N+](=O)[O-] = CC(=C=O)c1ccc(N)c([N+](=O)[O-])c1 + water, O	nitration of the aromatic ring with nitric acid	-137.1	-129.6
COC(=O)C1CNCCC1CN + water, O = methanol, CO + NCC1CCNCC1C(=O)O	hydrolysis of the C(=O)-O bond	21.5	17.8
COC(=O)C1CNCCC1CN + methane, C = CC1CNCCC1CN + methyl formate, COC=O	exchange of groups with methane	47.0	38.0
COC(=O)C1CNCCC1CN + chlorine, ClCl = NCC1CCNCC1C(=O)OCCl + hydrogen chloride, Cl	chlorination of a saturated carbon	-117.2	-115.9
COC(=O)C1CNCCC1CN + methane, C = methylamine, CN + COC(=O)C1CNCCC1C	exchange of groups with methane	20.7	10.6
C=Cc1cc(N(C)C)on1 + 1,3-butadiene, C=CC=C = CN(C)c1cc(C2CC=CCC2)no1	Diels-Alder reaction with 1,3-butadiene	-159.4	-98.1
C=Cc1cc(N(C)C)on1 + hydrogen bromide, Br = CC(Br)c1cc(N(C)C)on1	addition of hydrogen bromide to the C=C bond	-67.2	-22.5
C=Cc1cc(N(C)C)on1 + bromine, BrBr = CN(C)c1cc(C(Br)CBr)no1	addition of bromine to the C=C bond	-106.2	-58.6
C=Cc1cc(N(C)C)on1 + hydrogen, [H][H] = CCc1cc(N(C)C)on1	hydrogenation of the C=C bond	-120.0	-84.9
CN(C)CC(=O)c1cccc(CO)c1 + chlorine, ClCl = CN(C)CC(=O)c1cc(CO)ccc1Cl + hydrogen chloride, Cl	chlorination of the aromatic ring	-109.8	-106.9
CN(C)CC(=O)c1cccc(CO)c1 + hydrogen, [H][H] = CN(C)CC(O)c1cccc(CO)c1	hydrogenation of the C=O bond	-67.7	-30.6
CN(C)CC(=O)c1cccc(CO)c1 + chlorine, ClCl = CN(CCl)CC(=O)c1cccc(CO)c1 + hydrogen chloride, Cl	chlorination of a saturated carbon	-141.7	-138.0
CN(C)CC(=O)c1cccc(CO)c1 + nitric acid, O[N+](=O)[O-] = CN(C)CC(=O)c1cc(CO)ccc1[N+](=O)[O-] + water, O	nitration of the aromatic ring with nitric acid	-116.4	-107.8